## Bonds broken and formed (computed, isolated molecules, 298.15 K, bond dissociation enthalpies in kcal/mol, ±0.4 kcal/mol)

CCCOCCl + Br -> ClCBr + CCCO; broken C-O in CCCOCCl 86.6, Br-H in Br 87.2; formed C-Br in ClCBr 64.6, O-H in CCCO 104.6; ΔH 173.8 - 169.2 = 4.6 kcal/mol

CCCOCF + Cl -> CCCOCCl + F; broken C-F in CCCOCF 115.9, Cl-H in Cl 103.0; formed C-Cl in CCCOCCl 83.5, F-H in F 136.3; ΔH 218.9 - 219.8 = -0.9 kcal/mol